Computed conformers (isolated molecules, atoms numbered as in the SMILES, hydrogens last, ±0.4 kJ/mol):

**Fc1[nH]ccc1/C=N\O/C=N\c1ccccc1**

conformer  shape                                                                            relative energy (kJ/mol)
1          C5-C6-C7-N8 0°; C7-N8-O9-C10 -180°; N8-O9-C10-N11 180°; C10-N11-C12-C13 91°      0.00
2          C5-C6-C7-N8 0°; C7-N8-O9-C10 -180°; N8-O9-C10-N11 180°; C10-N11-C12-C13 98°      0.07
3          C5-C6-C7-N8 1°; C7-N8-O9-C10 -180°; N8-O9-C10-N11 -178°; C10-N11-C12-C13 -95°    0.09
4          C5-C6-C7-N8 151°; C7-N8-O9-C10 -177°; N8-O9-C10-N11 -180°; C10-N11-C12-C13 113°  13.24

**Fc1[nH]nc2ncnc(NC[C@@]34CCOCCC[C@@H]3NC4)c12**

conformer  shape                                                                                           relative energy (kJ/mol)
1          N8-C9-N10-C11 2°; C9-N10-C11-C12 178°; N10-C11-C12-C13 173°; hydrogen bond N10-H···N20 2.04 Å   0.00
2          N8-C9-N10-C11 -1°; C9-N10-C11-C12 179°; N10-C11-C12-C13 -76°; hydrogen bond N10-H···O15 1.99 Å  3.98
3          N8-C9-N10-C11 2°; C9-N10-C11-C12 -172°; N10-C11-C12-C13 -81°; hydrogen bond N10-H···O15 1.93 Å  7.28
4          N8-C9-N10-C11 2°; C9-N10-C11-C12 -114°; N10-C11-C12-C13 64°                                     7.70

**Fc1[nH]ncc1/N=C\[C@@H]1CCCSC1**

conformer  shape                                                      relative energy (kJ/mol)
1          C5-C6-N7-C8 138°; N7-C8-C9-C10 -124°; C8 on C9 equatorial  0.00
2          C5-C6-N7-C8 26°; N7-C8-C9-C10 -95°; C8 on C9 equatorial    0.92
3          C5-C6-N7-C8 130°; N7-C8-C9-C10 -71°; C8 on C9 axial        6.29
4          C5-C6-N7-C8 -136°; N7-C8-C9-C10 -113°; C8 on C9 axial      7.12
5          C5-C6-N7-C8 -47°; N7-C8-C9-C10 -67°; C8 on C9 axial        8.73